Conformers, computed (gas phase, atoms numbered as in the SMILES, hydrogens last, ±0.1 kcal/mol)

C#C/C=C/OCc1ccncc1

| conformer | shape | energy above the lowest (kcal/mol) |
| --- | --- | --- |
| 1 | C3-C4-O5-C6 -1°; C4-O5-C6-C7 -179°; O5-C6-C7-C8 -179° | 0.00 |
| 2 | C3-C4-O5-C6 -3°; C4-O5-C6-C7 75°; O5-C6-C7-C8 -157° | 0.03 |
| 3 | C3-C4-O5-C6 -3°; C4-O5-C6-C7 75°; O5-C6-C7-C8 30° | 0.05 |
| 4 | C3-C4-O5-C6 175°; C4-O5-C6-C7 -73°; O5-C6-C7-C8 -20° | 1.18 |

C#C/C=C\OCc1ccncc1

| conformer | shape | energy above the lowest (kcal/mol) |
| --- | --- | --- |
| 1 | C3-C4-O5-C6 -161°; C4-O5-C6-C7 74°; O5-C6-C7-C8 17° | 0.00 |
| 2 | C3-C4-O5-C6 3°; C4-O5-C6-C7 78°; O5-C6-C7-C8 -166° | 0.55 |
| 3 | C3-C4-O5-C6 1°; C4-O5-C6-C7 179°; O5-C6-C7-C8 177° | 0.56 |
| 4 | C3-C4-O5-C6 -176°; C4-O5-C6-C7 -178°; O5-C6-C7-C8 4° | 0.64 |

CCc1ccc2cccc(SC)c2c1

| conformer | shape | energy above the lowest (kcal/mol) |
| --- | --- | --- |
| 1 | C1-C2-C3-C4 76°; C9-C10-S11-C12 -107° | 0.00 |
| 2 | C1-C2-C3-C4 -74°; C9-C10-S11-C12 -107° | 0.01 |

COC(=O)[C@@]1(N)CCCS[C@@H]1[C@H](OC)[C@H](N)O

| conformer | shape | energy above the lowest (kcal/mol) |
| --- | --- | --- |
| 1 | C1-O2-C3-O4 -5°; O2-C3-C5-N6 -16°; C3-C5-N6-H21 177°; S10-C11-C12-O13 -164°; C11-C12-O13-C14 134°; C3 on C5 equatorial; N6 on C5 axial; C12 on C11 equatorial | 0.00 |
| 2 | C1-O2-C3-O4 -4°; O2-C3-C5-N6 -14°; C3-C5-N6-H21 67°; S10-C11-C12-O13 -162°; C11-C12-O13-C14 146°; C3 on C5 equatorial; N6 on C5 axial; C12 on C11 equatorial; hydrogen bond O17-H···O13 2.17 Å | 2.16 |
| 3 | C1-O2-C3-O4 -7°; O2-C3-C5-N6 -24°; C3-C5-N6-H21 26°; S10-C11-C12-O13 -65°; C11-C12-O13-C14 121°; C3 on C5 equatorial; N6 on C5 axial; C12 on C11 equatorial; hydrogen bond N6-H···O13 2.05 Å; hydrogen bond O17-H···O4 1.86 Å | 2.21 |
| 4 | C1-O2-C3-O4 5°; O2-C3-C5-N6 168°; C3-C5-N6-H21 160°; S10-C11-C12-O13 -175°; C11-C12-O13-C14 136° | 2.51 |
| 5 | C1-O2-C3-O4 0°; O2-C3-C5-N6 7°; C3-C5-N6-H21 -170°; S10-C11-C12-O13 -82°; C11-C12-O13-C14 88°; C3 on C5 equatorial; N6 on C5 axial; C12 on C11 equatorial | 3.49 |